**Conformers of C#COCC[C@H]1N[C@]2(SCBr)[C@@H](C[C@H]2C(=C)C)O1 (computed, gas phase, atoms numbered as in the SMILES, hydrogens last, from a machine-learned potential, ±0.1 kcal/mol)**

conformer: shape | relative energy (kcal/mol)
1: C2-O3-C4-C5 -172°; O3-C4-C5-C6 70°; C4-C5-C6-N7 -70°; N7-C8-S9-C10 28°; C8-S9-C10-Br11 75°; hydrogen bond N7-H···O3 2.12 Å | 0.00
2: C2-O3-C4-C5 180°; O3-C4-C5-C6 -66°; C4-C5-C6-N7 -179°; N7-C8-S9-C10 44°; C8-S9-C10-Br11 73° | 3.10
3: C2-O3-C4-C5 -71°; O3-C4-C5-C6 -179°; C4-C5-C6-N7 -177°; N7-C8-S9-C10 53°; C8-S9-C10-Br11 -97° | 3.31
4: C2-O3-C4-C5 -167°; O3-C4-C5-C6 74°; C4-C5-C6-N7 -66°; N7-C8-S9-C10 -50°; C8-S9-C10-Br11 -178°; hydrogen bond N7-H···O3 2.14 Å | 3.50
5: C2-O3-C4-C5 -165°; O3-C4-C5-C6 71°; C4-C5-C6-N7 -70°; N7-C8-S9-C10 -167°; C8-S9-C10-Br11 175°; hydrogen bond N7-H···O3 2.12 Å | 3.51